Molecules relaxed and distorted: calculated positions (nm); atoms in the order of the SMILES, hydrogens last

# NC(=O)CC(=O)Cc1ccccc1

Relaxed:
24
positions
N 0.0725 0.2041 -0.3337
C -0.0441 0.1597 -0.2814
O -0.1532 0.1844 -0.3289
C -0.0331 0.0814 -0.1513
C 0.0816 -0.0166 -0.1374
O 0.1921 0.0047 -0.1833
C 0.0528 -0.1416 -0.0570
C 0.0109 -0.1056 0.0834
C 0.1049 -0.0522 0.1716
C 0.0676 -0.0143 0.2999
C -0.0643 -0.0292 0.3415
C -0.1585 -0.0824 0.2543
C -0.1209 -0.1203 0.1258
H 0.1585 0.1622 -0.3025
H 0.0678 0.2491 -0.4235
H -0.0216 0.1539 -0.0702
H -0.1286 0.0318 -0.1354
H -0.0273 -0.1968 -0.1066
H 0.1431 -0.2024 -0.0572
H 0.2075 -0.0404 0.1393
H 0.1414 0.0268 0.3674
H -0.0933 0.0003 0.4414
H -0.2611 -0.0946 0.2861
H -0.1945 -0.1620 0.0582

627.0 kJ/mol higher:
24
positions
N 0.0738 0.1990 -0.3312
C -0.0415 0.1490 -0.2726
O -0.1395 0.1829 -0.3278
C -0.0388 0.0702 -0.1501
C 0.0927 -0.0135 -0.1364
O 0.1861 0.0049 -0.1887
C 0.0419 -0.1446 -0.0632
C 0.0110 -0.0956 0.0956
C 0.1048 -0.0530 0.1608
C 0.0698 -0.0193 0.2866
C -0.0729 -0.0360 0.3404
C -0.1569 -0.0884 0.2533
C -0.1146 -0.1191 0.1326
H 0.1407 0.1634 -0.2953
H 0.0734 0.2521 -0.4223
H -0.0320 0.1524 -0.0857
H -0.1212 0.0289 -0.1366
H -0.0228 -0.2072 -0.1055
H 0.1447 -0.2099 -0.0546
H 0.2043 -0.0293 0.1312
H 0.1425 0.0213 0.3532
H -0.0960 0.0167 0.4359
H -0.2697 -0.0967 0.2706
H -0.1846 -0.1645 0.0645

# NCc1cccc(C[C@H]2CO2)c1

556.8 kJ/mol higher:
25
positions
N 0.2836 0.0489 -0.1855
C 0.1597 -0.0314 -0.2329
C 0.0467 0.0157 -0.1716
C -0.0463 0.1156 -0.2399
C -0.1536 0.1571 -0.1616
C -0.1717 0.0881 -0.0320
C -0.1000 -0.0050 0.0122
C -0.1362 -0.0643 0.1428
C -0.0466 -0.0377 0.2580
C 0.0070 -0.1222 0.3657
O 0.0912 -0.0827 0.2519
C -0.0128 -0.0551 -0.0543
H 0.3114 0.0128 -0.1040
H 0.2734 0.1409 -0.1992
H 0.1680 -0.0092 -0.3586
H 0.1834 -0.1348 -0.2185
H -0.0175 0.1537 -0.3258
H -0.2237 0.2287 -0.1955
H -0.2708 0.1207 0.0165
H -0.2378 -0.0431 0.1860
H -0.1399 -0.1894 0.1270
H -0.0363 0.0845 0.2790
H -0.0460 -0.2203 0.3599
H 0.0184 -0.0798 0.4616
H 0.0665 -0.1388 -0.0090

Relaxed:
25
positions
N 0.2908 0.0383 -0.1962
C 0.1701 -0.0300 -0.2434
C 0.0430 0.0112 -0.1735
C -0.0379 0.1121 -0.2256
C -0.1516 0.1535 -0.1574
C -0.1855 0.0944 -0.0360
C -0.1061 -0.0068 0.0177
C -0.1390 -0.0692 0.1507
C -0.0427 -0.0255 0.2576
C -0.0033 -0.1144 0.3665
O 0.0851 -0.0899 0.2565
C 0.0075 -0.0474 -0.0522
H 0.3036 0.0197 -0.0975
H 0.2783 0.1384 -0.2042
H 0.1607 -0.0115 -0.3503
H 0.1858 -0.1371 -0.2306
H -0.0121 0.1577 -0.3204
H -0.2143 0.2313 -0.1987
H -0.2744 0.1264 0.0167
H -0.2402 -0.0414 0.1808
H -0.1351 -0.1780 0.1436
H -0.0368 0.0815 0.2746
H -0.0445 -0.2145 0.3703
H 0.0292 -0.0729 0.4610
H 0.0696 -0.1258 -0.0104

# C#CC[C@H](O)C(C)C

Relaxed:
20
positions
C 0.2658 -0.2227 -0.1558
C 0.1712 -0.1483 -0.1489
C 0.0563 -0.0599 -0.1314
C 0.0302 -0.0326 0.0172
O 0.0163 -0.1548 0.0874
C -0.0969 0.0478 0.0406
C -0.0930 0.1819 -0.0320
C -0.1191 0.0693 0.1898
H 0.3492 -0.2877 -0.1652
H 0.0745 0.0336 -0.1842
H -0.0325 -0.1065 -0.1749
H 0.1154 0.0240 0.0573
H 0.0921 -0.2098 0.0656
H -0.1798 -0.0119 0.0012
H -0.0907 0.1710 -0.1403
H -0.1812 0.2407 -0.0068
H -0.0053 0.2393 -0.0016
H -0.1245 -0.0253 0.2428
H -0.2113 0.1246 0.2070
H -0.0369 0.1275 0.2322

561.2 kJ/mol higher:
20
positions
C 0.2656 -0.2282 -0.1624
C 0.1725 -0.1443 -0.1498
C 0.0686 -0.0678 -0.1367
C 0.0421 -0.0320 0.0289
O -0.0006 -0.1430 0.0809
C -0.1015 0.0451 0.0330
C -0.0947 0.1872 -0.0345
C -0.1019 0.0829 0.1889
H 0.3543 -0.3008 -0.1674
H 0.0680 0.0357 -0.1935
H -0.0279 -0.1075 -0.1648
H 0.1157 0.0246 0.0556
H 0.0979 -0.2095 0.0589
H -0.1710 -0.0123 0.0004
H -0.0940 0.1734 -0.1349
H -0.1863 0.2375 -0.0018
H -0.0138 0.2520 0.0000
H -0.1262 -0.0135 0.2497
H -0.2040 0.1340 0.2101
H -0.0376 0.1340 0.2171